# Electron affinities of radicals (calculated, isolated molecules, 298.15 K, ±2 kJ/mol)

| radical | anion | electron affinity (kJ/mol) |
| --- | --- | --- |
| [CH2]C(=O)NC1CCCO1 | [CH2-]C(=O)NC1CCCO1 | 161.2 |
| CC(=O)[N]C1CCCO1 | CC(=O)[N-]C1CCCO1 | 273.2 |